# Reaction energies (calculated, isolated molecules, 298.15 K, ±0.03 eV)

| reaction | type | ΔH (eV) | ΔG (eV) | log10 K |
| --- | --- | --- | --- | --- |
| CC1CCC(O)CC1 + CN = NCC1CCC(O)CC1 + C | reverse of the exchange of groups with methane | -0.182 | -0.103 | 1.7 |
| NCC1CCC(=O)CC1 + [H][H] = NCC1CCC(O)CC1 | reverse of the loss of hydrogen from the alcohol | -0.643 | -0.252 | 4.3 |
| NCC1CCC(O)CC1Cl + Cl = NCC1CCC(O)CC1 + ClCl | reverse of the chlorination of a saturated carbon | 1.348 | 1.316 | -22.2 |
| NCC1CCC(O)(Cl)CC1 + Cl = NCC1CCC(O)CC1 + ClCl | reverse of the chlorination of a saturated carbon | 1.584 | 1.540 | -26.0 |
| COC(=O)CC(=O)NC(Cl)C(C)=O + Cl = COC(=O)CC(=O)NCC(C)=O + ClCl | reverse of the chlorination of a saturated carbon | 1.243 | 1.202 | -20.3 |
| COC(=O)CC(=O)NCC(C)(O)OC = COC(=O)CC(=O)NCC(C)=O + CO | reverse of the addition of methanol to the carbonyl group | 0.499 | -0.146 | 2.5 |
| CC(=O)CN + COC(=O)CC(=O)O = COC(=O)CC(=O)NCC(C)=O + O | reverse of the hydrolysis of the C(=O)-N bond | -0.369 | -0.291 | 4.9 |
| COC(=O)CC(=O)NCC(C)(O)C#N = COC(=O)CC(=O)NCC(C)=O + C#N | reverse of the addition of hydrogen cyanide to the carbonyl group | 0.615 | 0.042 | -0.7 |
| CC(C)(C)C1C(=O)C1Cl + Cl = CC(C)(C)C1CC1=O + ClCl | reverse of the chlorination of a saturated carbon | 1.093 | 1.081 | -18.3 |
| CC(C)(C)C1CC1O = CC(C)(C)C1CC1=O + [H][H] | reverse of the hydrogenation of the C=O bond | 1.216 | 0.827 | -14.0 |
| CC + CC(C)C1CC1=O = CC(C)(C)C1CC1=O + C | reverse of the exchange of groups with methane | -0.208 | -0.145 | 2.5 |
| CC(C)(C)C1(Cl)CC1=O + Cl = CC(C)(C)C1CC1=O + ClCl | reverse of the chlorination of a saturated carbon | 1.179 | 1.145 | -19.4 |
| N=CC(O)Cc1ccccc1 = N=CC=Cc1ccccc1 + O | reverse of the addition of water to the C=C bond | 0.320 | -0.184 | 3.1 |
| N=CC1CC=CCC1c1ccccc1 = N=CC=Cc1ccccc1 + C=CC=C | reverse of the Diels-Alder reaction with 1,3-butadiene | 1.479 | 0.833 | -14.1 |
| N=CC=Cc1ccc([N+](=O)[O-])cc1 + O = N=CC=Cc1ccccc1 + O[N+](=O)[O-] | reverse of the nitration of the aromatic ring with nitric acid | 1.347 | 1.283 | -21.7 |
| NCC=Cc1ccccc1 = N=CC=Cc1ccccc1 + [H][H] | reverse of the hydrogenation of the C=N bond | 0.836 | 0.471 | -8.0 |
| CC(C)(C)c1ncc(-c2ccccc2)cc1[N+](=O)[O-] + O = CC(C)(C)c1ccc(-c2ccccc2)cn1 + O[N+](=O)[O-] | reverse of the nitration of the aromatic ring with nitric acid | 0.971 | 0.909 | -15.4 |
| CC(C)(CCl)c1ccc(-c2ccccc2)cn1 + Cl = CC(C)(C)c1ccc(-c2ccccc2)cn1 + ClCl | reverse of the chlorination of a saturated carbon | 1.275 | 1.239 | -20.9 |
| CC(C)(C)c1ccc(-c2ccccc2)c(Cl)n1 + Cl = CC(C)(C)c1ccc(-c2ccccc2)cn1 + ClCl | reverse of the chlorination of the aromatic ring | 1.257 | 1.237 | -20.9 |
| CC(C)(C)c1ccc(-c2cccc(Cl)c2)cn1 + Cl = CC(C)(C)c1ccc(-c2ccccc2)cn1 + ClCl | reverse of the chlorination of the aromatic ring | 1.275 | 1.247 | -21.1 |
| CC(Br)c1ccc(Cc2ccccc2)cc1 = C=Cc1ccc(Cc2ccccc2)cc1 + Br | reverse of the addition of hydrogen bromide to the C=C bond | 0.710 | 0.222 | -3.8 |
| C=C + Cc1ccc(Cc2ccccc2)cc1 = C=Cc1ccc(Cc2ccccc2)cc1 + C | reverse of the exchange of groups with methane | -0.310 | -0.244 | 4.1 |
| C=Cc1ccc(Cc2ccc([N+](=O)[O-])cc2)cc1 + O = C=Cc1ccc(Cc2ccccc2)cc1 + O[N+](=O)[O-] | reverse of the nitration of the aromatic ring with nitric acid | 1.343 | 1.271 | -21.5 |
| C=Cc1ccc(Cc2cccc([N+](=O)[O-])c2)cc1 + O = C=Cc1ccc(Cc2ccccc2)cc1 + O[N+](=O)[O-] | reverse of the nitration of the aromatic ring with nitric acid | 1.339 | 1.263 | -21.3 |